# Bond dissociation enthalpies (computed, isolated molecules, 298.15 K, machine-learned potential, ±2 kJ/mol)

## C=CN(C)COC(C)=O

{"bond": "C-H", "radicals_formed": "[CH]=CN(C)COC(C)=O + hydrogen atom, [H]", "bond_dissociation_enthalpy_kj_per_mol": 471.3}
{"bond": "C-H", "radicals_formed": "C=[C]N(C)COC(C)=O + hydrogen atom, [H]", "bond_dissociation_enthalpy_kj_per_mol": 454.3}
{"bond": "C-O", "radicals_formed": "C=CN(C)C[O] + acetyl radical, C[C]=O", "bond_dissociation_enthalpy_kj_per_mol": 419.5}
{"bond": "C-H", "radicals_formed": "[CH2]C(=O)OCN(C)C=C + hydrogen atom, [H]", "bond_dissociation_enthalpy_kj_per_mol": 414.5}
{"bond": "C-N", "radicals_formed": "vinyl radical, [CH]=C + C[N]COC(C)=O", "bond_dissociation_enthalpy_kj_per_mol": 413.0}
{"bond": "C-H", "radicals_formed": "C=CN(C)[CH]OC(C)=O + hydrogen atom, [H]", "bond_dissociation_enthalpy_kj_per_mol": 403.0}
{"bond": "C-H", "radicals_formed": "[CH2]N(C=C)COC(C)=O + hydrogen atom, [H]", "bond_dissociation_enthalpy_kj_per_mol": 391.1}
{"bond": "C-C", "radicals_formed": "C=CN(C)CO[C]=O + methyl radical, [CH3]", "bond_dissociation_enthalpy_kj_per_mol": 389.9}
{"bond": "C-O", "radicals_formed": "[CH2]N(C)C=C + CC([O])=O", "bond_dissociation_enthalpy_kj_per_mol": 349.8}
{"bond": "C-N", "radicals_formed": "C=C[N]C + [CH2]OC(C)=O", "bond_dissociation_enthalpy_kj_per_mol": 309.5}
{"bond": "C-N", "radicals_formed": "C=C[N]COC(C)=O + methyl radical, [CH3]", "bond_dissociation_enthalpy_kj_per_mol": 307.8}

## C1=C(c2ccco2)C1

{"bond": "C-C", "radicals_formed": "[C]1=CC1 + [c]1ccco1", "bond_dissociation_enthalpy_kj_per_mol": 528.0}
{"bond": "C-H", "radicals_formed": "[c]1ccoc1C1=CC1 + hydrogen atom, [H]", "bond_dissociation_enthalpy_kj_per_mol": 503.9}
{"bond": "C-H", "radicals_formed": "[c]1coc(C2=CC2)c1 + hydrogen atom, [H]", "bond_dissociation_enthalpy_kj_per_mol": 502.3}
{"bond": "C-H", "radicals_formed": "[c]1ccc(C2=CC2)o1 + hydrogen atom, [H]", "bond_dissociation_enthalpy_kj_per_mol": 500.4}
{"bond": "C-H", "radicals_formed": "[C]1=C(c2ccco2)C1 + hydrogen atom, [H]", "bond_dissociation_enthalpy_kj_per_mol": 465.0}
{"bond": "C-H", "radicals_formed": "[CH]1C=C1c1ccco1 + hydrogen atom, [H]", "bond_dissociation_enthalpy_kj_per_mol": 412.7}